**Calculated isomers of C9H10F3OP (isolated molecules, 298.15 K, machine-learned potential, ±0.6 kcal/mol)**

{"isomer": "CP(C)(=O)c1ccc(C(F)(F)F)cc1", "delta_h_relative_to_the_lowest_isomer_listed_kcal_per_mol": 0.0}
{"isomer": "FC(F)(F)O[P@@H]CCc1ccccc1", "delta_h_relative_to_the_lowest_isomer_listed_kcal_per_mol": 27.5}
{"isomer": "CP(C)c1ccccc1OC(F)(F)F", "delta_h_relative_to_the_lowest_isomer_listed_kcal_per_mol": 36.1}